Bond lengths and angles of C=C(C)[C@@](N)(O)CCC(=O)O (computed, isolated molecules, atoms numbered as in the SMILES, hydrogens last)

| bond | length (Å) |
| --- | --- |
| C1=C2 | 1.334 |
| C2-C3 | 1.502 |
| C2-C4 | 1.523 |
| C4-N5 | 1.450 |
| C4-O6 | 1.416 |
| C4-C7 | 1.542 |
| C7-C8 | 1.524 |
| C8-C9 | 1.500 |
| C9=O10 | 1.209 |
| C9-O11 | 1.342 |

| angle | value (degrees) |
| --- | --- |
| C1-C2-C3 | 122.2 |
| C1-C2-C4 | 121.1 |
| C3-C2-C4 | 116.8 |
| C2-C4-N5 | 107.8 |
| C2-C4-O6 | 111.7 |
| C2-C4-C7 | 110.7 |
| N5-C4-O6 | 108.4 |
| N5-C4-C7 | 107.3 |
| O6-C4-C7 | 110.8 |
| C4-C7-C8 | 117.1 |
| C7-C8-C9 | 116.5 |
| C8-C9-O10 | 126.9 |
| C8-C9-O11 | 111.5 |
| O10-C9-O11 | 121.6 |